## Bond lengths and angles (computed, isolated molecules, atoms numbered as in the SMILES, hydrogens last)

### C=CCS[C@](Br)(CC(=O)c1cncnc1)c1nc(F)ncc1N

bond: length (Å)
C1=C2: 1.332
C2-C3: 1.495
C3-S4: 1.827
S4-C5: 1.832
C5-Br6: 1.969
C5-C7: 1.522
C7-C8: 1.517
C8=O9: 1.210
C8-C10: 1.493
C10:C11: 1.390
C11:N12: 1.335
N12:C13: 1.331
C13:N14: 1.336
N14:C15: 1.330
C5-C16: 1.508
C16:N17: 1.340
N17:C18: 1.309
C18-F19: 1.325
C18:N20: 1.316
N20:C21: 1.328
C21:C22: 1.400
C22-N23: 1.380
C15:C10: 1.395
C22:C16: 1.404

angle: value (degrees)
C1-C2-C3: 123.4
C2-C3-S4: 116.5
C3-S4-C5: 103.5
S4-C5-Br6: 102.6
S4-C5-C7: 110.5
S4-C5-C16: 110.8
Br6-C5-C7: 107.3
Br6-C5-C16: 111.8
C7-C5-C16: 113.3
C5-C7-C8: 115.8
C7-C8-O9: 123.3
C7-C8-C10: 116.4
O9-C8-C10: 120.3
C8-C10-C11: 124.4

### CS(=O)(=O)c1cncc(C(=O)O)c1

bond: length (Å)
C1-S2: 1.766
S2=O3: 1.432
S2=O4: 1.431
S2-C5: 1.767
C5:C6: 1.392
C6:N7: 1.335
N7:C8: 1.333
C8:C9: 1.396
C9-C10: 1.484
C10=O11: 1.203
C10-O12: 1.345
C9:C13: 1.389
C13:C5: 1.387

angle: value (degrees)
C1-S2-O3: 107.8
C1-S2-O4: 107.9
C1-S2-C5: 103.5
O3-S2-O4: 121.2
O3-S2-C5: 107.5
O4-S2-C5: 107.5
S2-C5-C6: 120.0
S2-C5-C13: 120.1
C6-C5-C13: 119.9
C5-C6-N7: 122.9
C6-N7-C8: 117.2
N7-C8-C9: 123.8
C8-C9-C10: 118.5
C8-C9-C13: 118.9

### C1NC[C@H]2CC[C@H]2CO1

bond: length (Å)
C1-N2: 1.427
N2-C3: 1.454
C3-C4: 1.526
C4-C5: 1.547
C5-C6: 1.544
C6-C7: 1.547
C7-C8: 1.514
C8-O9: 1.417
O9-C1: 1.425
C7-C4: 1.557

angle: value (degrees)
N2-C1-O9: 116.9
C1-N2-C3: 116.2
N2-C3-C4: 117.1
C3-C4-C5: 119.3
C3-C4-C7: 120.6
C5-C4-C7: 89.2
C4-C5-C6: 89.2
C5-C6-C7: 89.6
C6-C7-C8: 114.7
C6-C7-C4: 88.7
C8-C7-C4: 116.6
C7-C8-O9: 114.1
C8-O9-C1: 113.8

### CS(=O)(=O)N1C[C@H]([N+](=O)[O-])CC1=O

bond: length (Å)
C1-S2: 1.754
S2=O3: 1.427
S2=O4: 1.420
S2-N5: 1.673
N5-C6: 1.460
C6-C7: 1.534
C7-N8: 1.504
N8=O9: 1.222
N8-O10: 1.219
C7-C11: 1.516
C11-C12: 1.517
C12=O13: 1.202
C12-N5: 1.391

angle: value (degrees)
C1-S2-O3: 110.2
C1-S2-O4: 109.0
C1-S2-N5: 102.2
O3-S2-O4: 120.9
O3-S2-N5: 103.9
O4-S2-N5: 109.0
S2-N5-C6: 121.7
S2-N5-C12: 123.8
C6-N5-C12: 113.7
N5-C6-C7: 102.5
C6-C7-N8: 107.5
C6-C7-C11: 104.8
N8-C7-C11: 110.7
C7-N8-O9: 117.5

### CC(=O)Nc1cnc2c(n1)CC[C@H]2C(C)C

bond: length (Å)
C1-C2: 1.509
C2=O3: 1.214
C2-N4: 1.371
N4-C5: 1.397
C5:C6: 1.401
C6:N7: 1.339
N7:C8: 1.326
C8:C9: 1.393
C9:N10: 1.325
C9-C11: 1.499
C11-C12: 1.543
C12-C13: 1.546
C13-C14: 1.531
C14-C15: 1.525
C14-C16: 1.524
N10:C5: 1.338
C13-C8: 1.505

angle: value (degrees)
C1-C2-O3: 122.3
C1-C2-N4: 114.2
O3-C2-N4: 123.5
C2-N4-C5: 128.6
N4-C5-C6: 124.3
N4-C5-N10: 112.9
C6-C5-N10: 122.8
C5-C6-N7: 121.1
C6-N7-C8: 116.1
N7-C8-C9: 122.3
N7-C8-C13: 126.4
C9-C8-C13: 111.3
C8-C9-N10: 122.7
C8-C9-C11: 110.7